Computed positions (Å), displacements from the relaxed shape (Å), forces (kcal/mol/Å, ±0.2) and work on the way back, half of force times distance (kcal/mol), a distorted molecule. Atoms in the order of the SMILES, hydrogens last

O=C1OC[C@H](O)[C@H]1C(F)(F)F

atom x y z dx dy dz Fx Fy Fz work
O1 1.160 -1.439 -2.015 -0.057 -0.008 -0.070 53.1 -114.5 -72.8 -1.5
C2 0.865 -0.563 -1.377 0.137 -0.046 -0.017 -80.7 122.2 129.7 9.4
O3 0.300 0.568 -1.879 0.017 -0.037 0.093 48.7 -11.4 -57.2 2.0
C4 -0.056 1.522 -0.971 0.153 -0.029 0.043 -128.4 9.2 -30.4 10.6
C5 -0.619 0.684 0.196 -0.078 -0.055 -0.035 140.2 46.1 24.8 7.2
O6 -0.329 1.623 1.239 0.103 0.053 -0.117 -98.2 -74.8 106.4 13.3
C7 0.561 -0.356 0.335 0.066 0.020 0.194 -101.3 -61.2 -145.2 18.0
C8 0.048 -1.676 0.826 -0.025 -0.016 0.022 24.2 -19.7 -0.5 0.2
F9 1.034 -2.619 0.770 -0.014 -0.063 -0.089 -23.9 17.8 14.5 1.0
F10 -1.033 -2.264 0.211 -0.061 -0.049 0.023 28.3 32.6 19.9 1.4
F11 -0.274 -1.389 2.115 0.038 0.014 0.044 -8.9 -28.8 -0.9 0.4
H12 0.585 2.375 -0.741 0.017 0.097 0.041 13.8 -19.2 7.5 0.7
H13 -0.986 1.995 -1.496 0.082 -0.056 -0.048 35.6 -7.4 22.8 -1.1
H14 -1.587 0.223 0.199 -0.042 -0.093 0.056 -11.7 3.6 -10.4 0.2
H15 -0.824 1.007 2.031 -0.067 -0.084 -0.091 53.4 76.6 -51.9 2.6
H16 1.467 -0.129 0.712 0.042 -0.086 0.106 55.9 29.1 43.7 -2.2

Sum of the work: 62.2 kcal/mol. Energy above the relaxed shape: 66.7 kcal/mol